## Geometry, calculated (isolated molecules, Å, at the energy minimum)

### Cc1nc(B(O)O)nc(N)c1Cl, C5H7BClN3O2

Rotational constants (GHz): 1.559, 0.513, 0.387

19
C5H7BClN3O2
C -2.166 0.558 1.817
C -1.158 0.140 0.795
N 0.050 0.721 0.836
C 0.948 0.341 -0.081
B 2.373 1.031 -0.028
O 3.298 0.635 -0.945
O 2.582 1.975 0.928
N 0.750 -0.572 -1.040
C -0.445 -1.162 -1.089
N -0.634 -2.121 -2.032
C -1.440 -0.817 -0.165
Cl -2.989 -1.582 -0.248
H -1.742 1.354 2.420
H -3.083 0.902 1.341
H -2.431 -0.284 2.457
H 4.145 1.075 -0.876
H 3.456 2.367 0.922
H -1.571 -2.400 -2.255
H 0.059 -2.159 -2.757

### C[C@@H]1CC[C@H](CCC(=O)O)[C@@](Cc2ccccc2)(C(F)F)C1, C18H24F2O2

Rotational constants (GHz): 0.400, 0.180, 0.154

46
C18H24F2O2
C -2.770 2.372 0.922
C -1.620 1.447 1.292
C -0.393 2.234 1.736
C 0.778 1.305 2.034
C 1.178 0.468 0.811
C 1.817 1.339 -0.285
C 2.952 2.233 0.198
C 4.121 1.448 0.728
O 4.383 0.306 0.452
O 4.893 2.189 1.550
C -0.030 -0.344 0.261
C 0.339 -0.966 -1.117
C -0.634 -1.971 -1.686
C -1.737 -1.560 -2.436
C -2.631 -2.487 -2.960
C -2.432 -3.847 -2.746
C -1.329 -4.270 -2.014
C -0.437 -3.340 -1.492
C -0.360 -1.526 1.168
F -0.725 -1.167 2.432
F 0.727 -2.338 1.309
C -1.277 0.544 0.105
H -3.650 1.807 0.612
H -2.484 3.027 0.096
H -3.053 3.002 1.765
H -1.936 0.821 2.129
H -0.637 2.826 2.620
H -0.123 2.948 0.949
H 1.638 1.878 2.383
H 0.507 0.644 2.855
H 1.935 -0.256 1.120
H 2.224 0.696 -1.063
H 1.066 1.976 -0.757
H 2.641 2.954 0.950
H 3.339 2.818 -0.641
H 5.631 1.622 1.809
H 0.435 -0.148 -1.829
H 1.320 -1.435 -1.026
H -1.892 -0.505 -2.621
H -3.478 -2.149 -3.540
H -3.125 -4.569 -3.154
H -1.158 -5.326 -1.852
H 0.420 -3.675 -0.923
H -1.172 -2.128 0.763
H -1.119 1.186 -0.768
H -2.140 -0.083 -0.138

### C[C@@H]1CC[C@H](CCC(=O)O)[C@](Cc2ccccc2)(C(F)F)C1, C18H24F2O2

Rotational constants (GHz): 0.311, 0.197, 0.162

46
C18H24F2O2
C 3.184 -1.986 -1.992
C 1.812 -1.504 -1.544
C 1.424 -0.205 -2.243
C 0.077 0.304 -1.744
C 0.080 0.564 -0.231
C 0.951 1.776 0.136
C 0.577 3.024 -0.647
C 1.258 4.256 -0.122
O 2.060 4.300 0.772
O 0.864 5.360 -0.796
C 0.466 -0.744 0.514
C -0.656 -1.810 0.355
C -2.010 -1.439 0.909
C -2.362 -1.759 2.222
C -3.608 -1.413 2.733
C -4.530 -0.743 1.936
C -4.200 -0.432 0.622
C -2.953 -0.780 0.116
C 0.625 -0.489 2.011
F 1.765 0.193 2.299
F 0.736 -1.672 2.687
C 1.787 -1.313 -0.029
H 3.212 -2.141 -3.071
H 3.451 -2.925 -1.507
H 3.947 -1.248 -1.738
H 1.077 -2.267 -1.820
H 1.390 -0.361 -3.323
H 2.203 0.543 -2.059
H -0.688 -0.434 -1.992
H -0.212 1.211 -2.274
H -0.942 0.818 0.068
H 2.010 1.564 -0.009
H 0.844 2.004 1.194
H -0.501 3.205 -0.619
H 0.840 2.949 -1.703
H 1.349 6.099 -0.408
H -0.763 -2.039 -0.702
H -0.310 -2.724 0.838
H -1.654 -2.286 2.846
H -3.861 -1.673 3.751
H -5.500 -0.477 2.332
H -4.913 0.077 -0.011
H -2.714 -0.546 -0.914
H -0.213 0.059 2.443
H 2.601 -0.635 0.241
H 1.998 -2.262 0.470

### CN(C)[C@@H]1CCCC[C@@]1(CCO)N(C)c1cccnc1F, C16H26FN3O

Rotational constants (GHz): 0.425, 0.300, 0.251

47
C16H26FN3O
C -0.660 -2.069 2.066
N -0.843 -0.777 1.416
C -1.740 0.008 2.256
C 0.452 -0.153 1.104
C 1.093 0.600 2.276
C 2.597 0.795 2.049
C 2.920 0.974 0.559
C 1.733 1.597 -0.167
C 0.446 0.734 -0.181
C -0.748 1.702 -0.230
C -0.675 2.770 -1.319
O -0.567 2.254 -2.634
N 0.412 -0.093 -1.441
C 1.681 -0.675 -1.885
C -0.692 -0.990 -1.592
C -1.891 -0.572 -2.159
C -2.947 -1.469 -2.307
C -2.766 -2.780 -1.914
N -1.608 -3.224 -1.405
C -0.649 -2.354 -1.264
F 0.489 -2.852 -0.753
H -0.035 -2.718 1.460
H -0.207 -1.976 3.065
H -1.632 -2.546 2.185
H -1.375 0.111 3.287
H -1.908 1.000 1.853
H -2.701 -0.503 2.296
H 1.116 -0.989 0.867
H 0.927 0.046 3.201
H 0.600 1.566 2.405
H 3.142 -0.065 2.441
H 2.938 1.664 2.613
H 3.182 0.015 0.117
H 3.794 1.614 0.436
H 1.989 1.892 -1.184
H 1.490 2.526 0.355
H -0.785 2.238 0.721
H -1.675 1.137 -0.316
H 0.157 3.451 -1.116
H -1.588 3.366 -1.283
H -0.060 1.431 -2.547
H 2.375 0.117 -2.152
H 2.157 -1.333 -1.157
H 1.484 -1.259 -2.782
H -1.986 0.452 -2.489
H -3.884 -1.150 -2.738
H -3.554 -3.514 -2.010